Bond strengths, computed (isolated molecules, 298.15 K, some bonds left out, machine-learned potential, ±0.02 eV):

COOCCC(C)(C)C:

{"bond": "C-H", "radicals_formed": "[CH2]C(C)(C)CCOOC + hydrogen atom ([H])", "bond_dissociation_enthalpy_ev": 4.415}
{"bond": "C-H", "radicals_formed": "COOC[CH]C(C)(C)C + hydrogen atom ([H])", "bond_dissociation_enthalpy_ev": 4.300}
{"bond": "C-C", "radicals_formed": "[CH2]COOC + tert-butyl radical (C[C](C)C)", "bond_dissociation_enthalpy_ev": 3.749}
{"bond": "C-C", "radicals_formed": "COOCC[C](C)C + methyl radical ([CH3])", "bond_dissociation_enthalpy_ev": 3.728}
{"bond": "C-O", "radicals_formed": "CO[O] + [CH2]CC(C)(C)C", "bond_dissociation_enthalpy_ev": 2.937}
{"bond": "C-O", "radicals_formed": "methyl radical ([CH3]) + CC(C)(C)CCO[O]", "bond_dissociation_enthalpy_ev": 2.865}
{"bond": "O-O", "radicals_formed": "methoxy radical (C[O]) + CC(C)(C)CC[O]", "bond_dissociation_enthalpy_ev": 1.648}

COP(=O)(CCC(F)(F)F)OC:

{"bond": "C-F", "radicals_formed": "COP(=O)(CC[C](F)F)OC + fluorine atom ([F])", "bond_dissociation_enthalpy_ev": 5.549}
{"bond": "O-P", "radicals_formed": "methoxy radical (C[O]) + CO[P](=O)CCC(F)(F)F", "bond_dissociation_enthalpy_ev": 4.781}
{"bond": "C-H", "radicals_formed": "COP(=O)(C[CH]C(F)(F)F)OC + hydrogen atom ([H])", "bond_dissociation_enthalpy_ev": 4.462}
{"bond": "C-C", "radicals_formed": "[CH2]CP(=O)(OC)OC + F[C](F)F", "bond_dissociation_enthalpy_ev": 4.372}
{"bond": "C-H", "radicals_formed": "COP(=O)([CH]CC(F)(F)F)OC + hydrogen atom ([H])", "bond_dissociation_enthalpy_ev": 4.331}
{"bond": "C-H", "radicals_formed": "[CH2]OP(=O)(CCC(F)(F)F)OC + hydrogen atom ([H])", "bond_dissociation_enthalpy_ev": 4.297}
{"bond": "C-C", "radicals_formed": "[CH2]P(=O)(OC)OC + [CH2]C(F)(F)F", "bond_dissociation_enthalpy_ev": 4.046}
{"bond": "C-P", "radicals_formed": "CO[P](=O)OC + [CH2]CC(F)(F)F", "bond_dissociation_enthalpy_ev": 4.002}
{"bond": "C-O", "radicals_formed": "methyl radical ([CH3]) + COP([O])(=O)CCC(F)(F)F", "bond_dissociation_enthalpy_ev": 3.915}

COP(=O)(CCC=O)OC:

{"bond": "O-P", "radicals_formed": "methoxy radical (C[O]) + CO[P](=O)CCC=O", "bond_dissociation_enthalpy_ev": 4.778}
{"bond": "C-H", "radicals_formed": "[CH2]OP(=O)(CCC=O)OC + hydrogen atom ([H])", "bond_dissociation_enthalpy_ev": 4.340}
{"bond": "C-H", "radicals_formed": "COP(=O)([CH]CC=O)OC + hydrogen atom ([H])", "bond_dissociation_enthalpy_ev": 4.317}
{"bond": "C-P", "radicals_formed": "CO[P](=O)OC + [CH2]CC=O", "bond_dissociation_enthalpy_ev": 4.006}
{"bond": "C-O", "radicals_formed": "methyl radical ([CH3]) + COP([O])(=O)CCC=O", "bond_dissociation_enthalpy_ev": 3.985}
{"bond": "C-H", "radicals_formed": "COP(=O)(CC[C]=O)OC + hydrogen atom ([H])", "bond_dissociation_enthalpy_ev": 3.905}
{"bond": "C-H", "radicals_formed": "COP(=O)(C[CH]C=O)OC + hydrogen atom ([H])", "bond_dissociation_enthalpy_ev": 3.890}
{"bond": "C-C", "radicals_formed": "[CH2]P(=O)(OC)OC + [CH2]C=O", "bond_dissociation_enthalpy_ev": 3.649}
{"bond": "C-C", "radicals_formed": "[CH2]CP(=O)(OC)OC + formyl radical ([CH]=O)", "bond_dissociation_enthalpy_ev": 3.643}

COP(=O)(CCN)OC:

{"bond": "O-P", "radicals_formed": "methoxy radical (C[O]) + CO[P](=O)CCN", "bond_dissociation_enthalpy_ev": 4.760}
{"bond": "N-H", "radicals_formed": "COP(=O)(CC[NH])OC + hydrogen atom ([H])", "bond_dissociation_enthalpy_ev": 4.395}
{"bond": "C-H", "radicals_formed": "COP(=O)([CH]CN)OC + hydrogen atom ([H])", "bond_dissociation_enthalpy_ev": 4.331}
{"bond": "C-H", "radicals_formed": "[CH2]OP(=O)(CCN)OC + hydrogen atom ([H])", "bond_dissociation_enthalpy_ev": 4.327}
{"bond": "C-P", "radicals_formed": "CO[P](=O)OC + [CH2]CN", "bond_dissociation_enthalpy_ev": 4.051}
{"bond": "C-O", "radicals_formed": "methyl radical ([CH3]) + COP([O])(=O)CCN", "bond_dissociation_enthalpy_ev": 3.949}
{"bond": "C-H", "radicals_formed": "COP(=O)(C[CH]N)OC + hydrogen atom ([H])", "bond_dissociation_enthalpy_ev": 3.930}
{"bond": "C-N", "radicals_formed": "[CH2]CP(=O)(OC)OC + amino radical ([NH2])", "bond_dissociation_enthalpy_ev": 3.750}
{"bond": "C-C", "radicals_formed": "[CH2]P(=O)(OC)OC + [CH2]N", "bond_dissociation_enthalpy_ev": 3.650}